Distorted molecules: calculated positions (Å), relaxed positions (Å), forces (kcal/mol/Å, ±0.2) and work on the way back, half of force times distance (kcal/mol); atoms in the order of the SMILES, hydrogens last

CC(=O)C/C=C/C=C\C=C\C#N

Positions:
C1 2.401 -2.902 2.475
C2 2.385 -2.331 1.040
O3 3.387 -2.030 0.451
C4 0.732 -2.177 0.670
C5 0.520 -1.351 -0.553
C6 -0.054 -0.124 -0.566
C7 -0.202 0.616 -1.983
C8 -0.935 1.879 -2.058
C9 -1.557 2.485 -1.050
C10 -2.267 3.574 -1.221
C11 -3.218 4.216 -0.181
N12 -4.014 4.559 0.828
H13 2.145 -2.154 3.291
H14 1.628 -3.937 2.555
H15 3.367 -3.375 2.679
H16 0.218 -3.237 0.385
H17 0.197 -1.569 1.573
H18 1.272 -1.571 -1.253
H19 -0.699 0.144 0.228
H20 0.597 0.413 -2.675
H21 -0.812 2.275 -3.007
H22 -1.863 1.826 0.165
H23 -2.318 4.011 -2.099

Relaxed positions:
C1 2.344 -2.953 2.493
C2 2.185 -2.329 1.132
O3 3.132 -2.059 0.431
C4 0.755 -2.070 0.684
C5 0.663 -1.207 -0.527
C6 -0.100 -0.106 -0.598
C7 -0.170 0.712 -1.791
C8 -0.903 1.835 -1.954
C9 -1.754 2.428 -0.951
C10 -2.450 3.560 -1.167
C11 -3.282 4.136 -0.163
N12 -3.960 4.613 0.648
H13 2.059 -2.227 3.256
H14 1.681 -3.811 2.603
H15 3.375 -3.253 2.645
H16 0.320 -3.057 0.486
H17 0.185 -1.652 1.516
H18 1.265 -1.496 -1.379
H19 -0.682 0.185 0.269
H20 0.433 0.377 -2.627
H21 -0.855 2.348 -2.907
H22 -1.839 1.950 0.016
H23 -2.403 4.077 -2.115

Forces:
C1 -28.5 -65.9 11.9
C2 -58.3 -10.9 45.8
O3 -27.0 -0.4 -10.3
C4 -13.3 1.8 1.6
C5 23.7 35.0 35.8
C6 -13.8 -11.5 -99.3
C7 -21.2 61.8 105.3
C8 114.2 -155.6 -39.6
C9 -78.5 -49.2 164.0
C10 -72.1 38.2 125.0
C11 -98.0 23.2 150.7
N12 149.1 -61.3 -192.2
H13 2.7 -21.5 -28.0
H14 42.0 77.2 -5.9
H15 1.0 11.9 1.2
H16 33.2 49.7 33.3
H17 29.8 -48.5 -39.6
H18 7.1 -10.1 -39.1
H19 -10.3 11.6 15.4
H20 -8.7 -8.8 -14.2
H21 -5.3 31.8 -35.3
H22 33.8 49.3 -90.8
H23 -1.6 52.2 -96.0

Work:
C1 2.6
C2 7.9
O3 3.6
C4 0.0
C5 4.7
C6 1.8
C7 12.7
C8 3.2
C9 17.3
C10 9.7
C11 3.6
N12 19.7
H13 1.2
H14 5.8
H15 0.7
H16 7.8
H17 3.0
H18 2.1
H19 0.5
H20 0.5
H21 -0.5
H22 10.2
H23 2.6

Sum of the work: 120.5 kcal/mol. Energy above the relaxed shape: 137.1 kcal/mol

CC(=O)CC(=O)C(=O)CC(N)=O

Positions:
C1 -2.114 -1.420 2.136
C2 -1.341 -0.438 1.270
O3 -0.344 -0.014 1.630
C4 -1.922 0.019 0.179
C5 -0.706 0.555 -1.070
O6 -0.798 1.486 -1.407
C7 0.421 -0.199 -1.169
O8 0.302 -1.544 -1.123
C9 1.539 0.382 -2.010
C10 2.543 1.036 -0.950
N11 2.313 1.051 0.335
O12 3.926 1.132 -1.566
H13 -1.843 -2.424 1.682
H14 -1.661 -1.387 3.292
H15 -3.106 -1.256 2.149
H16 -2.161 -0.996 -0.513
H17 -2.862 0.671 0.056
H18 1.329 1.193 -2.510
H19 2.243 -0.366 -2.602
H20 2.964 1.657 0.993
H21 1.357 0.789 0.550

Relaxed positions:
C1 -2.028 -1.375 2.157
C2 -1.266 -0.396 1.319
O3 -0.224 0.107 1.689
C4 -1.854 -0.039 -0.031
C5 -0.799 0.560 -0.927
O6 -0.873 1.660 -1.418
C7 0.401 -0.353 -1.223
O8 0.309 -1.526 -0.928
C9 1.597 0.258 -1.886
C10 2.607 0.953 -0.965
N11 2.274 1.098 0.334
O12 3.655 1.347 -1.432
H13 -1.937 -2.359 1.694
H14 -1.620 -1.406 3.162
H15 -3.087 -1.121 2.179
H16 -2.281 -0.930 -0.493
H17 -2.649 0.693 0.111
H18 1.275 1.016 -2.598
H19 2.143 -0.523 -2.409
H20 2.942 1.564 0.921
H21 1.412 0.775 0.746

Forces:
C1 123.8 -40.8 53.7
C2 -107.1 -83.8 117.7
O3 187.5 60.7 59.1
C4 -84.5 -11.8 -284.1
C5 -67.8 -610.8 388.0
O6 -82.9 742.8 -303.7
C7 94.1 -252.4 -97.3
O8 13.6 137.3 15.0
C9 95.6 -96.1 107.6
C10 193.5 -40.9 -126.7
N11 21.8 49.0 34.2
O12 -170.4 8.5 84.6
H13 -15.1 20.3 17.2
H14 -27.7 -3.0 -73.3
H15 -78.4 9.1 -2.5
H16 -5.0 49.6 44.7
H17 38.6 -22.2 18.2
H18 -42.1 89.0 -73.2
H19 -45.7 33.8 33.1
H20 -46.3 -47.1 -43.1
H21 4.6 9.0 30.8

Work:
C1 5.0
C2 -2.9
O3 16.7
C4 27.3
C5 29.4
O6 69.4
C7 21.1
O8 2.7
C9 15.4
C10 8.8
N11 0.7
O12 29.7
H13 1.5
H14 4.2
H15 -0.2
H16 2.4
H17 4.4
H18 -3.5
H19 2.8
H20 4.3
H21 3.1

Sum of the work: 242.2 kcal/mol. Energy above the relaxed shape: 239.0 kcal/mol

C=C(/C=C\CC(=O)O)C(C)(C)C

Positions:
C1 1.659 -0.596 -1.379
C2 0.753 -0.702 -0.318
C3 -0.548 -1.402 -0.608
C4 -1.489 -0.895 -1.367
C5 -1.409 0.556 -1.981
C6 -2.616 1.420 -1.482
O7 -3.541 1.015 -0.749
O8 -2.579 2.637 -2.147
C9 1.042 -0.335 1.074
C10 0.053 0.782 1.479
C11 0.793 -1.445 2.077
C12 2.398 0.244 1.286
H13 2.629 -0.125 -1.103
H14 1.353 -1.032 -2.353
H15 -0.745 -2.347 -0.057
H16 -2.483 -1.340 -1.362
H17 -0.548 1.064 -1.717
H18 -1.509 0.442 -3.015
H19 -3.325 3.108 -1.837
H20 0.264 1.690 0.864
H21 0.167 1.109 2.554
H22 -0.903 0.509 1.359
H23 -0.182 -1.821 2.055
H24 1.054 -1.180 3.088
H25 1.398 -2.420 1.844
H26 2.646 1.158 0.644
H27 3.145 -0.581 1.072
H28 2.569 0.454 2.344

Relaxed positions:
C1 1.626 -0.590 -1.335
C2 0.761 -0.747 -0.325
C3 -0.561 -1.367 -0.585
C4 -1.543 -0.826 -1.310
C5 -1.492 0.518 -1.960
C6 -2.636 1.396 -1.528
O7 -3.504 1.101 -0.750
O8 -2.583 2.602 -2.134
C9 1.040 -0.315 1.107
C10 0.069 0.817 1.470
C11 0.808 -1.492 2.060
C12 2.468 0.187 1.288
H13 2.604 -0.153 -1.196
H14 1.366 -0.917 -2.331
H15 -0.747 -2.331 -0.124
H16 -2.472 -1.371 -1.415
H17 -0.562 1.039 -1.731
H18 -1.540 0.443 -3.049
H19 -3.339 3.102 -1.803
H20 0.246 1.692 0.843
H21 0.211 1.112 2.511
H22 -0.968 0.508 1.341
H23 -0.229 -1.824 2.044
H24 1.044 -1.191 3.080
H25 1.446 -2.338 1.796
H26 2.672 1.051 0.657
H27 3.195 -0.591 1.052
H28 2.618 0.488 2.325

Forces:
C1 -30.2 1.0 57.0
C2 23.8 -38.3 -79.4
C3 30.4 -13.5 36.9
C4 -29.3 57.8 -11.7
C5 -69.7 -48.1 53.4
C6 -30.1 -37.4 -2.9
O7 61.5 41.9 -44.9
O8 20.9 -47.3 19.0
C9 -23.3 37.0 38.7
C10 77.0 52.7 19.7
C11 55.9 -61.0 -19.7
C12 56.6 -11.2 -16.6
H13 -16.5 -13.0 -24.3
H14 15.4 15.3 16.4
H15 4.3 15.3 -11.9
H16 6.6 -1.6 -9.8
H17 43.5 18.5 6.9
H18 -0.8 7.6 -38.9
H19 -32.0 22.7 10.9
H20 -6.2 -13.1 8.2
H21 3.4 -12.0 -23.7
H22 -82.8 -23.7 -13.6
H23 -40.2 -2.6 1.3
H24 0.8 8.8 6.1
H25 -13.7 41.0 5.7
H26 -10.0 -29.3 21.9
H27 -10.3 24.0 -1.3
H28 -5.1 8.4 -3.3

Work:
C1 1.8
C2 1.2
C3 0.0
C4 2.5
C5 4.4
C6 0.8
O7 3.0
O8 0.9
C9 1.0
C10 1.4
C11 2.0
C12 2.3
H13 1.5
H14 1.2
H15 0.5
H16 0.3
H17 -0.6
H18 0.7
H19 0.3
H20 0.0
H21 0.6
H22 2.8
H23 0.9
H24 -0.1
H25 1.2
H26 1.6
H27 -0.4
H28 0.0

Sum of the work: 31.9 kcal/mol. Energy above the relaxed shape: 32.0 kcal/mol